# Geometry, computed (isolated molecules, Å, at the energy minimum)

## CCO[C@]12CCO[C@H](C#N)[C@@H]1C[C@](F)(Cl)N2, C10H14ClFN2O2

30
C10H14ClFN2O2
Cl 2.246 1.639 -2.129
H 1.013 0.709 2.273
H -2.128 -1.993 -1.508
H 2.278 -1.429 2.011
H 3.192 -0.721 0.679
H -1.089 -1.167 1.907
H -0.359 -0.095 -3.278
C -0.473 -2.490 -0.375
C -1.919 -0.611 1.465
O 0.670 -0.138 0.411
C -1.052 -0.162 -1.182
H 0.842 -0.677 -2.100
H -2.304 1.375 0.696
N 0.315 -3.304 -0.143
C -1.541 -1.525 -0.718
H -1.056 1.305 1.943
H 1.941 1.408 0.932
C -1.464 0.792 1.071
H 0.494 2.513 -0.247
C -0.438 0.633 -0.034
F -0.039 2.285 -2.980
C 1.544 0.475 1.346
C 2.668 -0.498 1.606
C 0.461 1.452 -2.015
O -2.447 -1.341 0.355
H -2.735 -0.568 2.180
H -1.953 0.375 -1.479
H 3.376 -0.072 2.316
N -0.051 1.827 -0.744
C 0.010 0.003 -2.261

Rotational constants (GHz): 0.680, 0.409, 0.358

## CCO[C@]12CCO[C@@H](C#N)[C@H]1C[C@](F)(Cl)N2, C10H14ClFN2O2

30
C10H14ClFN2O2
C -1.984 -1.313 0.845
H 4.222 1.764 -0.044
H -0.101 1.166 2.090
H 0.766 -2.412 -0.885
C -0.016 0.192 0.206
C -0.160 -0.758 -1.923
C -0.505 -1.243 0.431
H 0.072 -1.676 1.244
O -2.305 -0.363 1.831
H 3.831 0.112 -0.545
H -0.486 2.232 0.736
H 1.904 1.608 -0.929
H -2.677 1.127 0.447
N -0.409 0.405 -1.167
F -1.087 -0.895 -2.907
C -2.937 -1.211 -0.287
H -0.956 -2.628 -1.230
N -3.727 -1.152 -1.128
H -0.147 1.276 -1.603
C -0.627 1.226 1.138
H 1.898 2.067 0.786
Cl 1.422 -0.699 -2.815
O 1.392 0.098 0.392
H -2.163 -2.287 1.300
C -0.196 -1.914 -0.914
C 2.139 1.264 0.083
C 3.600 0.897 0.172
H -2.499 1.615 2.140
H 3.839 0.537 1.171
C -2.103 0.967 1.364

Rotational constants (GHz): 0.679, 0.462, 0.318

## N#Cc1ccc([C@H]2CSCS2)cc1, C10H9NS2

22
C10H9NS2
C -0.493 -2.033 -1.669
C -0.518 1.062 1.320
C 0.680 -1.744 -0.976
C 0.683 -0.757 0.003
H -1.476 1.028 1.841
N -0.502 -3.873 -3.495
C -1.667 -1.332 -1.378
H -2.556 0.204 -0.191
C 1.292 2.560 0.192
C -0.480 -0.046 0.296
C -1.651 -0.347 -0.406
H 0.300 1.593 3.235
H 1.602 -0.538 0.530
H 1.476 1.920 -0.669
H -2.575 -1.563 -1.914
C 0.612 1.051 2.346
C -0.498 -3.051 -2.679
H 1.585 -2.290 -1.203
S 2.093 1.873 1.670
H 0.875 0.031 2.623
S -0.468 2.695 0.515
H 1.687 3.555 0.007

Rotational constants (GHz): 1.522, 0.336, 0.309

## CS(=O)(=O)c1ncccc1N, C6H8N2O2S

19
C6H8N2O2S
C 1.727 -0.749 -1.285
O -2.239 0.330 1.265
H -1.983 -1.766 -1.536
C 2.591 0.012 -0.500
H -0.799 1.548 1.903
H -1.830 -2.237 0.187
N 0.141 1.753 1.601
H 0.767 2.081 2.314
S -1.864 0.097 -0.109
H 2.718 1.437 1.098
H 3.659 -0.047 -0.654
C 0.681 0.903 0.672
C -2.298 -1.560 -0.520
C -0.088 0.094 -0.182
C 2.069 0.836 0.476
N 0.409 -0.701 -1.126
H -3.382 -1.588 -0.425
H 2.100 -1.410 -2.055
O -2.378 0.966 -1.124

Rotational constants (GHz): 1.764, 0.851, 0.652

## CC(=O)O[C@H]1CCNC1, C6H11NO2

20
C6H11NO2
C -0.648 0.920 1.019
H -0.321 2.927 0.957
H -0.746 -4.005 0.096
H -0.599 1.014 2.100
N -0.783 2.236 0.381
H 1.642 0.781 -1.403
O 0.247 -0.924 -0.345
C 1.173 1.263 -0.548
H -0.681 1.607 -1.607
H -1.335 -2.863 -1.136
H 0.343 -3.382 -1.171
C -0.489 -3.145 -0.512
H -1.516 0.306 0.778
C 0.609 0.240 0.429
H 1.920 1.875 -0.039
O -0.153 -2.005 1.583
H 1.313 -0.075 1.195
C -0.049 2.121 -0.880
H 0.195 3.103 -1.277
C -0.123 -1.995 0.378

Rotational constants (GHz): 3.665, 1.001, 0.911

## Br[C@H](CCc1cccs1)C1CCC1, C11H15BrS

28
C11H15BrS
H 2.480 -0.535 0.756
C 0.849 0.594 -2.268
H -0.534 2.563 -1.107
C -2.873 -2.487 0.859
H 1.300 -1.298 -0.307
H -0.345 0.517 0.292
H -0.225 2.121 -3.548
C -0.644 -1.717 1.637
H -3.895 -1.160 2.215
H 2.305 1.461 -0.880
C 1.411 -0.695 0.601
H -0.091 0.050 -2.162
C 0.502 2.556 -1.447
H 0.979 -0.895 2.702
C 0.739 0.633 0.323
C 0.823 -1.464 1.786
C 1.227 1.294 -0.936
C -2.959 -1.532 1.830
H 0.954 3.520 -1.230
C -1.680 -1.090 2.272
Br 1.021 1.861 1.836
S -1.240 -2.851 0.484
H 1.589 -0.058 -2.728
H -3.673 -3.000 0.355
H -1.524 -0.332 3.026
C 0.623 1.993 -2.881
H 1.360 -2.408 1.896
H 1.522 2.358 -3.375

Rotational constants (GHz): 0.683, 0.347, 0.275